# Computed enthalpies of homolysis (gas phase, 298.15 K, ±2 kJ/mol)

## c1ccc(CCc2cccc(C3CC3)c2)cc1

bond,radicals formed,enthalpy of homolysis (kJ/mol)
C-C,phenyl radical ([c]1ccccc1) + [CH2]Cc1cccc(C2CC2)c1,436
C-C,benzyl radical ([CH2]c1ccccc1) + [CH2]c1cccc(C2CC2)c1,278
C-C,[CH2]Cc1ccccc1 + [c]1cccc(C2CC2)c1,436
C-C,[c]1cccc(CCc2ccccc2)c1 + [CH]1CC1,471
C-H,[c]1ccc(CCc2cccc(C3CC3)c2)cc1 + hydrogen atom ([H]),472
C-H,[c]1cccc(CCc2cccc(C3CC3)c2)c1 + hydrogen atom ([H]),470
C-H,[c]1ccccc1CCc1cccc(C2CC2)c1 + hydrogen atom ([H]),470
C-H,[CH](Cc1cccc(C2CC2)c1)c1ccccc1 + hydrogen atom ([H]),376
C-H,[CH](Cc1ccccc1)c1cccc(C2CC2)c1 + hydrogen atom ([H]),378
C-H,[c]1ccc(C2CC2)cc1CCc1ccccc1 + hydrogen atom ([H]),471
C-H,[c]1cc(CCc2ccccc2)cc(C2CC2)c1 + hydrogen atom ([H]),470
C-H,[c]1ccc(CCc2ccccc2)cc1C1CC1 + hydrogen atom ([H]),469
C-H,c1ccc(CCc2cccc([C]3CC3)c2)cc1 + hydrogen atom ([H]),408
C-H,[CH]1CC1c1cccc(CCc2ccccc2)c1 + hydrogen atom ([H]),448
C-H,[c]1c(CCc2ccccc2)cccc1C1CC1 + hydrogen atom ([H]),466

## C#CCC(C)N(C)C

bond,radicals formed,enthalpy of homolysis (kJ/mol)
C-C,[C]#C + [CH2]C(C)N(C)C,523
C-C,C#C[CH2] + C[CH]N(C)C,292
C-C,C#CC[CH]N(C)C + methyl radical ([CH3]),341
C-N,C#CC[CH]C + C[N]C,326
C-N,C#CCC(C)[N]C + methyl radical ([CH3]),321
C-H,[C]#CCC(C)N(C)C + hydrogen atom ([H]),557
C-H,C#C[CH]C(C)N(C)C + hydrogen atom ([H]),373
C-H,C#CC[C](C)N(C)C + hydrogen atom ([H]),385
C-H,C#CCC([CH2])N(C)C + hydrogen atom ([H]),426
C-H,C#CCC(C)N([CH2])C + hydrogen atom ([H]),381

## COc1cc2ccc(S(C)(=O)=O)cc2o1

bond,radicals formed,enthalpy of homolysis (kJ/mol)
C-O,methyl radical ([CH3]) + CS(=O)(=O)c1ccc2cc([O])oc2c1,207
C-O,methoxy radical (C[O]) + CS(=O)(=O)c1ccc2c[c]oc2c1,467
C-S,COc1cc2cc[c]cc2o1 + C[S](=O)=O,354
C-S,COc1cc2ccc([S](=O)=O)cc2o1 + methyl radical ([CH3]),299
C-H,[CH2]Oc1cc2ccc(S(C)(=O)=O)cc2o1 + hydrogen atom ([H]),418
C-H,COc1[c]c2ccc(S(C)(=O)=O)cc2o1 + hydrogen atom ([H]),508
C-H,COc1cc2[c]cc(S(C)(=O)=O)cc2o1 + hydrogen atom ([H]),477
C-H,COc1cc2c[c]c(S(C)(=O)=O)cc2o1 + hydrogen atom ([H]),480
C-H,[CH2]S(=O)(=O)c1ccc2cc(OC)oc2c1 + hydrogen atom ([H]),435
C-H,COc1cc2ccc(S(C)(=O)=O)[c]c2o1 + hydrogen atom ([H]),489

## N#Cc1cscc1Cl

bond,radicals formed,enthalpy of homolysis (kJ/mol)
C-C,[C]#N + Clc1[c]csc1,569
C-Cl,N#Cc1[c]csc1 + chlorine atom ([Cl]),409
C-H,N#Cc1[c]scc1Cl + hydrogen atom ([H]),500
C-H,N#Cc1cs[c]c1Cl + hydrogen atom ([H]),503

## [N-]=[N+]=Nc1ccc(C2CC2)cc1

bond,radicals formed,enthalpy of homolysis (kJ/mol)
C-N,[N]=[N+]=[N-] + [c]1ccc(C2CC2)cc1,372
C-C,[N-]=[N+]=Nc1cc[c]cc1 + [CH]1CC1,474
C-H,[N-]=[N+]=Nc1[c]cc(C2CC2)cc1 + hydrogen atom ([H]),475
C-H,[N-]=[N+]=Nc1c[c]c(C2CC2)cc1 + hydrogen atom ([H]),472
C-H,[N-]=[N+]=Nc1ccc([C]2CC2)cc1 + hydrogen atom ([H]),405
C-H,[N-]=[N+]=Nc1ccc(C2[CH]C2)cc1 + hydrogen atom ([H]),453

## CS(=O)(=O)c1ccnc(F)n1

bond,radicals formed,enthalpy of homolysis (kJ/mol)
C-S,methyl radical ([CH3]) + O=[S](=O)c1ccnc(F)n1,310
C-S,C[S](=O)=O + Fc1n[c]ccn1,311
C-F,CS(=O)(=O)c1ccn[c]n1 + fluorine atom ([F]),541
C-H,[CH2]S(=O)(=O)c1ccnc(F)n1 + hydrogen atom ([H]),439
C-H,CS(=O)(=O)c1[c]cnc(F)n1 + hydrogen atom ([H]),496
C-H,CS(=O)(=O)c1c[c]nc(F)n1 + hydrogen atom ([H]),455

## COc1nccc(CC#N)n1

bond,radicals formed,enthalpy of homolysis (kJ/mol)
C-O,methyl radical ([CH3]) + N#CCc1ccnc([O])n1,341
C-O,methoxy radical (C[O]) + N#CCc1ccn[c]n1,453
C-C,COc1n[c]ccn1 + [CH2]C#N,384
C-C,[CH2]c1ccnc(OC)n1 + [C]#N,459
C-H,[CH2]Oc1nccc(CC#N)n1 + hydrogen atom ([H]),415
C-H,COc1n[c]cc(CC#N)n1 + hydrogen atom ([H]),449
C-H,COc1nc[c]c(CC#N)n1 + hydrogen atom ([H]),489
C-H,COc1nccc([CH]C#N)n1 + hydrogen atom ([H]),360